**Deprotonation enthalpies, computed (gas phase, 298.15 K, ±0.02 eV)**

**CS(=O)(=O)C(O)(C#N)C[N+](=O)[O-]**

ion formed: atom; deprotonation enthalpy (eV)
- CS(=O)(=O)C([O-])(C#N)C[N+](=O)[O-]: O; 13.903
- CS(=O)(=O)C(O)(C#N)[CH-][N+](=O)[O-]: C; 13.974
- [CH2-]S(=O)(=O)C(O)(C#N)C[N+](=O)[O-]: C; 14.676

**CN(C)c1cc(NN)c2c([Si](C)(C)C)nc(CO)cc2c1**

- CN(C)c1cc([N-]N)c2c([Si](C)(C)C)nc(CO)cc2c1: N; 14.636
- CN(C)c1cc(N[NH-])c2c([Si](C)(C)C)nc(CO)cc2c1: N; 15.614
- CN(C)c1cc(NN)c2c([Si](C)(C)C)nc(C[O-])cc2c1: O; 16.061

**CSC1CCCC(C(=O)O)O1**

- CSC1CCCC(C(=O)[O-])O1: O; 14.597
- CSC1CCC[C-](C(=O)O)O1: C; 15.826